Bonds broken and formed (computed, isolated molecules, 298.15 K, bond dissociation enthalpies in kJ/mol, from a machine-learned potential, ±1.9 kJ/mol)

C#CCOCCC + hydrogen fluoride (F) → fluoroacetylene (C#CF) + CCCOC: ΔH 125.1 kJ/mol
  broken: C-C in C#CCOCCC 499.0, F-H in hydrogen fluoride (F) 570.3
  formed: C-F in fluoroacetylene (C#CF) 542.4, C-H in CCCOC 401.8